Conformers (calculated, isolated molecules, atoms numbered as in the SMILES, hydrogens last, ±0.4 kJ/mol)

OC/C=C/COO

conformer: shape | energy above the lowest (kJ/mol)
- 1: H8-O1-C2-C3 -178°; O1-C2-C3-C4 3°; C3-C4-C5-O6 118°; C4-C5-O6-O7 -70°; C5-O6-O7-H15 90° | 0.0
- 2: H8-O1-C2-C3 65°; O1-C2-C3-C4 6°; C3-C4-C5-O6 118°; C4-C5-O6-O7 -72°; C5-O6-O7-H15 96° | 0.3
- 3: H8-O1-C2-C3 -57°; O1-C2-C3-C4 122°; C3-C4-C5-O6 121°; C4-C5-O6-O7 172°; C5-O6-O7-H15 117° | 0.9
- 4: H8-O1-C2-C3 -56°; O1-C2-C3-C4 123°; C3-C4-C5-O6 121°; C4-C5-O6-O7 178°; C5-O6-O7-H15 -117° | 1.8
- 5: H8-O1-C2-C3 56°; O1-C2-C3-C4 -123°; C3-C4-C5-O6 -118°; C4-C5-O6-O7 -72°; C5-O6-O7-H15 121° | 2.3

OC/C=C\COO

- 1: H8-O1-C2-C3 179°; O1-C2-C3-C4 88°; C3-C4-C5-O6 -24°; C4-C5-O6-O7 -70°; C5-O6-O7-H15 99°; hydrogen bond O7-H···O1 1.86 Å | 0.0
- 2: H8-O1-C2-C3 -57°; O1-C2-C3-C4 -85°; C3-C4-C5-O6 19°; C4-C5-O6-O7 72°; C5-O6-O7-H15 -103°; hydrogen bond O7-H···O1 1.85 Å | 0.3
- 3: H8-O1-C2-C3 -59°; O1-C2-C3-C4 94°; C3-C4-C5-O6 -36°; C4-C5-O6-O7 -62°; C5-O6-O7-H15 -130°; hydrogen bond O1-H···O7 2.12 Å | 8.6
- 4: H8-O1-C2-C3 -61°; O1-C2-C3-C4 125°; C3-C4-C5-O6 102°; C4-C5-O6-O7 -72°; C5-O6-O7-H15 98° | 9.3
- 5: H8-O1-C2-C3 -59°; O1-C2-C3-C4 122°; C3-C4-C5-O6 -117°; C4-C5-O6-O7 -178°; C5-O6-O7-H15 118° | 12.4

CC(C)CN(C)c1nnn(C(=O)O)n1

- 1: C1-C2-C4-N5 -174°; C2-C4-N5-C6 84°; C4-N5-C7-N8 13°; N9-N10-C11-O12 1°; N10-C11-O13-H27 0°; hydrogen bond O13-H···N14 1.99 Å | 0.0
- 2: C1-C2-C4-N5 -61°; C2-C4-N5-C6 116°; C4-N5-C7-N8 -170°; N9-N10-C11-O12 -180°; N10-C11-O13-H27 0°; hydrogen bond O13-H···N9 2.02 Å | 0.4
- 3: C1-C2-C4-N5 -60°; C2-C4-N5-C6 113°; C4-N5-C7-N8 14°; N9-N10-C11-O12 -180°; N10-C11-O13-H27 0°; hydrogen bond O13-H···N9 2.02 Å | 0.9
- 4: C1-C2-C4-N5 -61°; C2-C4-N5-C6 115°; C4-N5-C7-N8 -172°; N9-N10-C11-O12 0°; N10-C11-O13-H27 0°; hydrogen bond O13-H···N14 1.99 Å | 0.9
- 5: C1-C2-C4-N5 -175°; C2-C4-N5-C6 87°; C4-N5-C7-N8 -169°; N9-N10-C11-O12 0°; N10-C11-O13-H27 0°; hydrogen bond O13-H···N14 1.99 Å | 1.1